## Bond dissociation enthalpies (computed, isolated molecules, 298.15 K, machine-learned potential, ±0.02 eV)

### NC(=O)C(=O)C(=O)CO

bond: radicals formed; bond dissociation enthalpy (eV)
- N-H: [NH]C(=O)C(=O)C(=O)CO + [H]; 5.074
- O-H: NC(=O)C(=O)C(=O)C[O] + [H]; 4.648
- C-N: [NH2] + O=[C]C(=O)C(=O)CO; 3.990
- C-O: [CH2]C(=O)C(=O)C(N)=O + [OH]; 3.828
- C-H: NC(=O)C(=O)C(=O)[CH]O + [H]; 3.344
- C-C: N[C]=O + O=[C]C(=O)CO; 3.258
- C-C: NC(=O)[C]=O + O=[C]CO; 3.225
- C-C: NC(=O)C(=O)[C]=O + [CH2]O; 3.133

### NC(=O)C(=O)C=O

- N-H: [NH]C(=O)C(=O)C=O + [H]; 5.031
- C-N: [NH2] + O=[C]C(=O)C=O; 3.983
- C-H: NC(=O)C(=O)[C]=O + [H]; 3.416
- C-C: N[C]=O + O=[C]C=O; 3.159
- C-C: NC(=O)[C]=O + [CH]=O; 3.080

### NC(=O)C(=O)CC(=O)O

- N-H: [NH]C(=O)C(=O)CC(=O)O + [H]; 5.086
- O-H: NC(=O)C(=O)CC([O])=O + [H]; 4.820
- C-O: NC(=O)C(=O)C[C]=O + [OH]; 4.741
- C-N: [NH2] + O=[C]C(=O)CC(=O)O; 4.352
- C-H: NC(=O)C(=O)[CH]C(=O)O + [H]; 4.005
- C-C: [CH2]C(=O)C(N)=O + O=[C]O; 3.610
- C-C: NC(=O)[C]=O + [CH2]C(=O)O; 3.603
- C-C: N[C]=O + O=[C]CC(=O)O; 3.505